Bond strengths, computed (isolated molecules, 298.15 K, ±0.5 kcal/mol):

Cc1ccc(CC(N)=S)cc1

| bond | radicals formed | bond dissociation enthalpy (kcal/mol) |
| --- | --- | --- |
| C-C | [CH2]c1ccc(C)cc1 + N[C]=S | 73.6 |
| C-H | Cc1ccc([CH]C(N)=S)cc1 + [H] (hydrogen atom) | 84.2 |
| C-H | [CH2]c1ccc(CC(N)=S)cc1 + [H] (hydrogen atom) | 89.6 |
| C-C | Cc1cc[c]cc1 + [CH2]C(N)=S | 94.4 |
| N-H | Cc1ccc(CC([NH])=S)cc1 + [H] (hydrogen atom) | 95.9 |
| C-N | Cc1ccc(C[C]=S)cc1 + [NH2] (amino radical) | 100.1 |
| C-C | [CH3] (methyl radical) + NC(=S)Cc1cc[c]cc1 | 103.7 |
| C-H | Cc1c[c]c(CC(N)=S)cc1 + [H] (hydrogen atom) | 112.5 |
| C-H | Cc1[c]cc(CC(N)=S)cc1 + [H] (hydrogen atom) | 112.6 |

COC(=O)CC(=O)OCC=O

| bond | radicals formed | bond dissociation enthalpy (kcal/mol) |
| --- | --- | --- |
| C-O | COC(=O)CC([O])=O + [CH2]C=O | 81.6 |
| C-C | [CH2]OC(=O)CC(=O)OC + [CH]=O (formyl radical) | 81.7 |
| C-C | CO[C]=O + [CH2]C(=O)OCC=O | 87.8 |
| C-H | COC(=O)CC(=O)O[CH]C=O + [H] (hydrogen atom) | 89.3 |
| C-O | [CH3] (methyl radical) + [O]C(=O)CC(=O)OCC=O | 89.4 |
| C-C | [CH2]C(=O)OC + O=[C]OCC=O | 89.4 |
| C-H | COC(=O)CC(=O)OC[C]=O + [H] (hydrogen atom) | 90.4 |
| C-H | COC(=O)[CH]C(=O)OCC=O + [H] (hydrogen atom) | 97.1 |
| C-H | [CH2]OC(=O)CC(=O)OCC=O + [H] (hydrogen atom) | 100.4 |
| C-O | COC(=O)C[C]=O + [O]CC=O | 100.4 |
| C-O | C[O] (methoxy radical) + O=[C]CC(=O)OCC=O | 100.8 |

OCCC1CCC2(OC(F)(F)F)CCC2C1

| bond | radicals formed | bond dissociation enthalpy (kcal/mol) |
| --- | --- | --- |
| C-C | [CH2]O + [CH2]C1CCC2(OC(F)(F)F)CCC2C1 | 86.0 |
| C-C | [CH2]CO + FC(F)(F)OC12CC[CH]CC1CC2 | 87.9 |
| C-O | [OH] (hydroxyl radical) + [CH2]CC1CCC2(OC(F)(F)F)CCC2C1 | 93.4 |
| C-H | O[CH]CC1CCC2(OC(F)(F)F)CCC2C1 + [H] (hydrogen atom) | 93.6 |
| C-H | OCC[C]1CCC2(OC(F)(F)F)CCC2C1 + [H] (hydrogen atom) | 96.4 |
| C-H | OCCC1[CH]C2CCC2(OC(F)(F)F)CC1 + [H] (hydrogen atom) | 96.7 |
| C-H | OCCC1C[CH]C2(OC(F)(F)F)CCC2C1 + [H] (hydrogen atom) | 97.9 |
| C-H | OCCC1CCC2(OC(F)(F)F)CC[C]2C1 + [H] (hydrogen atom) | 98.3 |
| C-H | OCCC1[CH]CC2(OC(F)(F)F)CCC2C1 + [H] (hydrogen atom) | 99.4 |
| C-O | [O]C12CCC(CCO)CC1CC2 + F[C](F)F | 100.0 |
| C-H | OC[CH]C1CCC2(OC(F)(F)F)CCC2C1 + [H] (hydrogen atom) | 100.1 |
| C-H | OCCC1CCC2(OC(F)(F)F)C[CH]C2C1 + [H] (hydrogen atom) | 101.6 |
| C-H | OCCC1CCC2(OC(F)(F)F)[CH]CC2C1 + [H] (hydrogen atom) | 102.7 |
| C-O | OCCC1CC[C]2CCC2C1 + [O]C(F)(F)F | 103.4 |
| O-H | [O]CCC1CCC2(OC(F)(F)F)CCC2C1 + [H] (hydrogen atom) | 104.4 |
| C-F | OCCC1CCC2(O[C](F)F)CCC2C1 + [F] (fluorine atom) | 126.3 |

C=C(C)C1NC(=O)C1C(=O)O

| bond | radicals formed | bond dissociation enthalpy (kcal/mol) |
| --- | --- | --- |
| C-H | C=C(C)[C]1NC(=O)C1C(=O)O + [H] (hydrogen atom) | 85.9 |
| C-H | [CH2]C(=C)C1NC(=O)C1C(=O)O + [H] (hydrogen atom) | 88.7 |
| C-C | C=C(C)C1[CH]C(=O)N1 + O=[C]O | 92.0 |
| C-H | C=C(C)C1NC(=O)[C]1C(=O)O + [H] (hydrogen atom) | 96.8 |
| C-C | C=[C]C + O=C(O)C1[CH]NC1=O | 99.4 |
| C-C | C=[C]C1NC(=O)C1C(=O)O + [CH3] (methyl radical) | 101.5 |
| N-H | C=C(C)C1[N]C(=O)C1C(=O)O + [H] (hydrogen atom) | 109.3 |
| C-O | C=C(C)C1NC(=O)C1[C]=O + [OH] (hydroxyl radical) | 110.1 |
| O-H | C=C(C)C1NC(=O)C1C([O])=O + [H] (hydrogen atom) | 110.8 |
| C-H | [CH]=C(C)C1NC(=O)C1C(=O)O + [H] (hydrogen atom) | 112.7 |

C=C(S)C[Si](C)(CC(F)F)n1nc2ncc(P(C)C)nc2n1

| bond | radicals formed | bond dissociation enthalpy (kcal/mol) |
| --- | --- | --- |
| C-P | C=C(S)C[Si](C)(CC(F)F)n1nc2ncc([P]C)nc2n1 + [CH3] (methyl radical) | 70.4 |
| S-H | C=C([S])C[Si](C)(CC(F)F)n1nc2ncc(P(C)C)nc2n1 + [H] (hydrogen atom) | 80.5 |
| C-P | C=C(S)C[Si](C)(CC(F)F)n1nc2n[c]cnc2n1 + C[P]C | 80.8 |
| C-Si | [CH2]C(=C)S + C[Si](CC(F)F)n1nc2ncc(P(C)C)nc2n1 | 81.5 |
| C-S | C=[C]C[Si](C)(CC(F)F)n1nc2ncc(P(C)C)nc2n1 + [SH] (sulfanyl radical) | 84.6 |
| C-H | C=C(S)[CH][Si](C)(CC(F)F)n1nc2ncc(P(C)C)nc2n1 + [H] (hydrogen atom) | 88.7 |
| C-Si | C=C(S)C[Si](CC(F)F)n1nc2ncc(P(C)C)nc2n1 + [CH3] (methyl radical) | 94.2 |
| C-C | [CH2][Si](C)(CC(=C)S)n1nc2ncc(P(C)C)nc2n1 + F[CH]F | 94.2 |
| C-Si | C=C(S)C[Si](C)n1nc2ncc(P(C)C)nc2n1 + [CH2]C(F)F | 95.2 |
| C-C | C=[C]S + [CH2][Si](C)(CC(F)F)n1nc2ncc(P(C)C)nc2n1 | 95.7 |
| C-H | [CH2]P(C)c1cnc2nn([Si](C)(CC(=C)S)CC(F)F)nc2n1 + [H] (hydrogen atom) | 98.0 |
| C-H | C=C(S)C[Si](C)([CH]C(F)F)n1nc2ncc(P(C)C)nc2n1 + [H] (hydrogen atom) | 100.8 |
| C-H | [CH2][Si](CC(=C)S)(CC(F)F)n1nc2ncc(P(C)C)nc2n1 + [H] (hydrogen atom) | 101.6 |
| C-H | C=C(S)C[Si](C)(C[C](F)F)n1nc2ncc(P(C)C)nc2n1 + [H] (hydrogen atom) | 101.7 |
| C-H | C=C(S)C[Si](C)(CC(F)F)n1nc2n[c]c(P(C)C)nc2n1 + [H] (hydrogen atom) | 105.6 |
| C-H | [CH]=C(S)C[Si](C)(CC(F)F)n1nc2ncc(P(C)C)nc2n1 + [H] (hydrogen atom) | 112.4 |
| N-Si | C=C(S)C[Si](C)CC(F)F + CP(C)c1cnc2c(n1)=N[N]N=2 | 114.3 |
| C-F | C=C(S)C[Si](C)(C[CH]F)n1nc2ncc(P(C)C)nc2n1 + [F] (fluorine atom) | 120.8 |

N#CC(=O)C(=O)[SiH3]

| bond | radicals formed | bond dissociation enthalpy (kcal/mol) |
| --- | --- | --- |
| C-C | N#C[C]=O + O=[C][SiH3] | 65.2 |
| C-Si | N#CC(=O)[C]=O + [SiH3] | 70.0 |
| Si-H | N#CC(=O)C(=O)[SiH2] + [H] (hydrogen atom) | 88.9 |
| C-C | [C]#N + O=[C]C(=O)[SiH3] | 97.5 |